## Table of single atoms of O, O22, computed

Start (Å):
O -2.65 -1.76 -0.05
O -1.43 -1.86 -0.04
O -0.18 -1.91 -0.10
O 1.09 -1.85 0.06
O 2.44 -1.70 -0.08
O 2.79 -0.71 -0.02
O 2.73 0.45 -0.00
O 2.64 1.83 0.06
O 1.40 1.80 -0.12
O 0.10 1.76 -0.07
O -1.21 1.83 0.06
O -2.54 1.74 -0.06
O -2.74 0.75 0.01
O -2.65 -0.55 -0.01
O -2.73 -1.80 -1.37
O -2.69 -1.75 -2.67
O -2.68 1.82 -1.27
O -2.66 1.78 -2.57
O 2.68 -1.73 -1.33
O 2.58 -1.82 -2.71
O 2.80 1.78 -1.37
O 2.69 1.78 -2.76

Relaxed: 2 O3 and 8 O2 (oxygen)
Energy released: 83.7 eV, ±2%

Relaxed positions (Å):
O -3.30 -2.20 1.08
O -2.03 -2.21 1.07
O 0.71 -1.79 0.01
O 1.19 -1.27 -0.97
O 3.95 -1.71 0.45
O 4.42 -1.08 -0.54
O 5.12 -0.05 -0.28
O 2.94 2.06 0.89
O 2.39 0.98 0.89
O -0.73 1.05 0.12
O -1.83 1.55 0.09
O -4.53 2.90 0.76
O -5.00 1.80 0.84
O -3.86 -1.06 1.15
O -2.73 -0.97 -1.78
O -1.66 -0.87 -2.33
O -4.00 1.92 -2.29
O -3.00 2.15 -2.92
O 3.26 -2.03 -3.32
O 2.25 -1.77 -3.93
O 2.70 1.03 -2.30
O 3.50 1.45 -3.09